Calculated electron affinities of radicals (gas phase, 298.15 K, ±0.5 kcal/mol)

| radical | anion | electron affinity (kcal/mol) |
| --- | --- | --- |
| C=CCC(=N[O])C1CC1 | C=CCC(=N[O-])C1CC1 | 37.8 |
| C=CCC(=N[O])N(C)C | C=CCC(=N[O-])N(C)C | 36.0 |
| C=CCC(=N[O])SC | C=CCC(=N[O-])SC | 43.7 |
| C=CCC(Br)=N[O] | C=CCC(Br)=N[O-] | 51.3 |
| C=CCC(CC)=N[O] | C=CCC(CC)=N[O-] | 36.7 |
| C=CCC([O])=NO | C=CCC([O-])=NO | 57.2 |
| C=CC(O)CC([S])C=C | C=CC(O)CC([S-])C=C | 55.8 |